Calculated reaction energies (gas phase, 298.15 K, ±0.7 kcal/mol)

{"reaction": "c1nncn1CNC1CNCC2CNCCCC21 + ClCl (chlorine) = Clc1nncn1CNC1CNCC2CNCCCC21 + Cl (hydrogen chloride)", "type": "chlorination of the aromatic ring", "reaction_enthalpy_kcal_per_mol": -28.4}
{"reaction": "c1nncn1CNC1CNCC2CNCCCC21 + ClCl (chlorine) = ClC1NCC(NCn2cnnc2)C2CCCNCC12 + Cl (hydrogen chloride)", "type": "chlorination of a saturated carbon", "reaction_enthalpy_kcal_per_mol": -39.2}
{"reaction": "c1nnnc2[nH]ncc12 + ClCl (chlorine) = Clc1nnnc2[nH]ncc12 + Cl (hydrogen chloride)", "type": "chlorination of the aromatic ring", "reaction_enthalpy_kcal_per_mol": -29.7}
{"reaction": "c1nnnc2[nH]ncc12 + O[N+](=O)[O-] (nitric acid) = O=[N+]([O-])c1n[nH]c2nnncc12 + O (water)", "type": "nitration of the aromatic ring with nitric acid", "reaction_enthalpy_kcal_per_mol": -22.7}
{"reaction": "c1nnnc2c1CCC2 + ClCl (chlorine) = ClC1Cc2cnnnc2C1 + Cl (hydrogen chloride)", "type": "chlorination of a saturated carbon", "reaction_enthalpy_kcal_per_mol": -29.4}
{"reaction": "c1nnnc2c1CCC2 + ClCl (chlorine) = ClC1CCc2cnnnc21 + Cl (hydrogen chloride)", "type": "chlorination of a saturated carbon", "reaction_enthalpy_kcal_per_mol": -27.9}